## Computed conformers (gas phase, atoms numbered as in the SMILES, hydrogens last, machine-learned potential, ±0.4 kJ/mol)

### OC[C@H](Cl)[C@H]1N[C@@H](/C=N/O)[C@H]2C[C@@H](Br)C[C@H]21

| conformer | shape | energy above the lowest (kJ/mol) |
| --- | --- | --- |
| 1 | H17-O1-C2-C3 58°; O1-C2-C3-Cl4 -62°; C2-C3-C5-N6 -180°; N6-C7-C8-N9 -126°; C8-N9-O10-H25 -179° | 0.00 |
| 2 | H17-O1-C2-C3 -49°; O1-C2-C3-Cl4 -178°; C2-C3-C5-N6 -55°; N6-C7-C8-N9 -125°; C8-N9-O10-H25 -179°; hydrogen bond O1-H···N6 2.01 Å | 9.73 |
| 3 | H17-O1-C2-C3 -51°; O1-C2-C3-Cl4 -178°; C2-C3-C5-N6 -54°; N6-C7-C8-N9 -8°; C8-N9-O10-H25 -178°; hydrogen bond O1-H···N6 2.02 Å | 12.87 |
| 4 | H17-O1-C2-C3 -64°; O1-C2-C3-Cl4 64°; C2-C3-C5-N6 78°; N6-C7-C8-N9 -128°; C8-N9-O10-H25 -179° | 13.11 |

### OC[C@H](Cl)[C@@H]1N[C@H](/C=N/O)[C@@H]2C[C@@H](Br)C[C@H]21

| conformer | shape | energy above the lowest (kJ/mol) |
| --- | --- | --- |
| 1 | H17-O1-C2-C3 59°; O1-C2-C3-Cl4 -60°; C2-C3-C5-N6 -62°; N6-C7-C8-N9 127°; C8-N9-O10-H25 178° | 0.00 |
| 2 | H17-O1-C2-C3 26°; O1-C2-C3-Cl4 66°; C2-C3-C5-N6 60°; N6-C7-C8-N9 128°; C8-N9-O10-H25 178°; hydrogen bond O1-H···N6 1.92 Å | 0.21 |
| 3 | H17-O1-C2-C3 55°; O1-C2-C3-Cl4 59°; C2-C3-C5-N6 58°; N6-C7-C8-N9 -9°; C8-N9-O10-H25 -178°; hydrogen bond O1-H···N9 2.18 Å; hydrogen bond O1-H···N6 2.22 Å | 0.60 |
| 4 | H17-O1-C2-C3 -60°; O1-C2-C3-Cl4 62°; C2-C3-C5-N6 -64°; N6-C7-C8-N9 -6°; C8-N9-O10-H25 -178° | 2.26 |

### O=C(Oc1cnns1)[C@H]1C[C@H](OC(F)(F)F)C[C@H]1OC(F)(F)F

| conformer | shape | energy above the lowest (kJ/mol) |
| --- | --- | --- |
| 1 | O1-C2-O3-C4 -3°; C2-O3-C4-C5 -178°; O1-C2-C9-C10 -28°; C10-C11-O12-C13 89°; C11-O12-C13-F14 -176° | 0.00 |
| 2 | O1-C2-O3-C4 1°; C2-O3-C4-C5 -179°; O1-C2-C9-C10 -177°; C10-C11-O12-C13 150°; C11-O12-C13-F14 -64° | 2.09 |
| 3 | O1-C2-O3-C4 -4°; C2-O3-C4-C5 15°; O1-C2-C9-C10 5°; C10-C11-O12-C13 150°; C11-O12-C13-F14 176° | 6.89 |
| 4 | O1-C2-O3-C4 -5°; C2-O3-C4-C5 23°; O1-C2-C9-C10 6°; C10-C11-O12-C13 99°; C11-O12-C13-F14 -57° | 7.19 |
| 5 | O1-C2-O3-C4 -5°; C2-O3-C4-C5 16°; O1-C2-C9-C10 -27°; C10-C11-O12-C13 151°; C11-O12-C13-F14 56° | 10.22 |

### O=C(Oc1cnns1)[C@H]1C[C@H](OC(F)(F)F)C[C@@H]1OC(F)(F)F

| conformer | shape | energy above the lowest (kJ/mol) |
| --- | --- | --- |
| 1 | O1-C2-O3-C4 1°; C2-O3-C4-C5 178°; O1-C2-C9-C10 -83°; C10-C11-O12-C13 152°; C11-O12-C13-F14 57° | 0.00 |
| 2 | O1-C2-O3-C4 1°; C2-O3-C4-C5 -179°; O1-C2-C9-C10 -75°; C10-C11-O12-C13 150°; C11-O12-C13-F14 177° | 0.18 |
| 3 | O1-C2-O3-C4 1°; C2-O3-C4-C5 -180°; O1-C2-C9-C10 -84°; C10-C11-O12-C13 148°; C11-O12-C13-F14 -65° | 3.54 |
| 4 | O1-C2-O3-C4 1°; C2-O3-C4-C5 -12°; O1-C2-C9-C10 -85°; C10-C11-O12-C13 151°; C11-O12-C13-F14 176° | 6.97 |
| 5 | O1-C2-O3-C4 1°; C2-O3-C4-C5 -4°; O1-C2-C9-C10 -82°; C10-C11-O12-C13 99°; C11-O12-C13-F14 -177° | 7.35 |

### CC(=O)NCC(C)(C)OB(O)c1cnno1

| conformer | shape | energy above the lowest (kJ/mol) |
| --- | --- | --- |
| 1 | C1-C2-N4-C5 178°; C2-N4-C5-C6 -104°; N4-C5-C6-C7 -177°; C5-C6-O9-B10 -180°; C6-O9-B10-O11 0° | 0.00 |
| 2 | C1-C2-N4-C5 179°; C2-N4-C5-C6 -103°; N4-C5-C6-C7 -178°; C5-C6-O9-B10 -179°; C6-O9-B10-O11 -1° | 0.06 |
| 3 | C1-C2-N4-C5 -179°; C2-N4-C5-C6 -101°; N4-C5-C6-C7 -179°; C5-C6-O9-B10 -63°; C6-O9-B10-O11 4° | 3.11 |
| 4 | C1-C2-N4-C5 -175°; C2-N4-C5-C6 -100°; N4-C5-C6-C7 -180°; C5-C6-O9-B10 -14°; C6-O9-B10-O11 5°; hydrogen bond N4-H···O11 2.24 Å | 4.12 |
| 5 | C1-C2-N4-C5 180°; C2-N4-C5-C6 97°; N4-C5-C6-C7 -180°; C5-C6-O9-B10 103°; C6-O9-B10-O11 -130°; hydrogen bond O11-H···O3 2.00 Å | 16.20 |

### CCOc1ccnc2nn[nH]c12

| conformer | shape | energy above the lowest (kJ/mol) |
| --- | --- | --- |
| 1 | C1-C2-O3-C4 -180°; C2-O3-C4-C5 0° | 0.00 |
| 2 | C1-C2-O3-C4 79°; C2-O3-C4-C5 2° | 4.28 |